Relaxed molecules: computed positions (Å); atoms in no particular order

{"atoms": ["H", "S", "C", "H", "H", "H", "C", "H", "H", "H", "H", "C", "C", "H", "C", "S", "H", "C", "H", "H", "C", "C", "H", "H"],
 "positions": [[-0.43, -0.75, 2.82], [2.4, 0.38, -0.5], [1.62, -2.13, 1.53], [1.37, 1.92, -2.93], [0.25, -1.6, -0.03], [-1.46, -0.54, 1.4], [-1.51, 1.66, -1.52], [2.5, -2.16, 0.9], [1.92, -1.78, 2.52], [-1.09, -2.16, 1.99], [-2.51, 1.85, 0.33], [0.55, -1.21, 0.95], [-2.71, 1.97, -0.74], [-3.53, 1.31, -1.01], [1.07, 0.2, 0.74], [1.6, -0.36, -2.21], [0.27, 0.88, 0.46], [0.69, 1.07, -2.89], [-3.02, 3.0, -0.9], [1.24, -3.14, 1.64], [-0.68, -1.16, 1.84], [-0.52, 1.4, -2.15], [0.45, 0.78, -3.91], [1.53, 0.58, 1.66]]}

Bonds of each atom but hydrogen, with their lengths:
S2: C15 1.83, S16 2.03
C3: H8 1.08, H9 1.09, C12 1.53, H20 1.08
C7: C13 1.46, C22 1.20
C12: C3 1.53, H5 1.10, C15 1.52, C21 1.52
C13: C7 1.46, H11 1.10, H14 1.09, H19 1.09
C15: S2 1.83, C12 1.52, H17 1.09, H24 1.10
S16: S2 2.03, C18 1.83
C18: H4 1.09, S16 1.83, C22 1.46, H23 1.09
C21: H1 1.09, H6 1.09, H10 1.09, C12 1.52
C22: C7 1.20, C18 1.46

Triple bond: C7#C22

SMILES: CC#CCSSCC(C)C

Atoms in the order of the SMILES: C13, C7, C22, C18, S16, S2, C15, C12, C21, C3


{"atoms": ["H", "O", "N", "C", "C", "C", "C", "H", "H", "H", "H", "H", "H", "N", "H", "H", "H", "C"],
 "positions": [[-0.16, -1.5, 1.64], [-0.76, -1.45, -2.09], [-0.56, 1.77, 0.64], [0.28, 0.88, 0.28], [-0.88, -0.35, -1.6], [1.2, 0.13, 1.19], [0.85, -1.36, 1.25], [0.88, -1.81, 0.26], [-2.91, -0.29, -1.54], [1.21, -0.08, -1.43], [2.23, 0.24, 0.83], [1.54, -1.9, 1.89], [0.31, 1.41, -1.78], [-2.08, 0.26, -1.4], [-2.11, 1.07, -0.8], [-0.51, 1.92, 1.64], [1.16, 0.57, 2.19], [0.32, 0.49, -1.18]]}

Bonds of each atom but hydrogen, with their lengths:
O2: C5 1.21
N3: C4 1.28, H16 1.01
C4: N3 1.28, C6 1.50, C18 1.51
C5: O2 1.21, N14 1.36, C18 1.52
C6: C4 1.50, C7 1.53, H11 1.10, H17 1.09
C7: H1 1.09, C6 1.53, H8 1.09, H12 1.09
N14: C5 1.36, H9 1.01, H15 1.01
C18: C4 1.51, C5 1.52, H10 1.09, H13 1.10

Double bonds: O2=C5, N3=C4

SMILES: CCC(=N)CC(N)=O

Atoms in the order of the SMILES: C7, C6, C4, N3, C18, C5, N14, O2